Conformers, calculated (isolated molecules, atoms numbered as in the SMILES, hydrogens last, ±0.4 kJ/mol)

**CC[C@]1([C@@H](/C=N/O)Nc2cncc(C(N)=O)c2)COCC[C@H]1N**

conformer,shape,ΔE (kJ/mol)
1,C1-C2-C3-C4 51°; C2-C3-C4-C5 64°; C3-C4-C5-N6 -117°; C5-N6-O7-H31 -178°; C3-C4-N8-C9 167°; C2 on C3 axial; C4 on C3 equatorial; N23 on C22 axial; hydrogen bond N8-H···N23 2.05 Å,0.0
2,C1-C2-C3-C4 -174°; C2-C3-C4-C5 -57°; C3-C4-C5-N6 111°; C5-N6-O7-H31 179°; C3-C4-N8-C9 161°; C2 on C3 equatorial; C4 on C3 axial; N23 on C22 equatorial; hydrogen bond N8-H···N23 1.93 Å,5.1
3,C1-C2-C3-C4 52°; C2-C3-C4-C5 61°; C3-C4-C5-N6 -117°; C5-N6-O7-H31 178°; C3-C4-N8-C9 142°; C2 on C3 axial; C4 on C3 equatorial; N23 on C22 axial; hydrogen bond N8-H···N23 2.15 Å,5.5
4,C1-C2-C3-C4 -169°; C2-C3-C4-C5 74°; C3-C4-C5-N6 -96°; C5-N6-O7-H31 176°; C3-C4-N8-C9 152°; C2 on C3 equatorial; C4 on C3 axial; N23 on C22 equatorial; hydrogen bond N8-H···O19 1.90 Å,7.5
5,C1-C2-C3-C4 56°; C2-C3-C4-C5 155°; C3-C4-C5-N6 -112°; C5-N6-O7-H31 178°; C3-C4-N8-C9 161°; C2 on C3 equatorial; C4 on C3 axial; N23 on C22 equatorial,12.0

**CC[C@]1([C@@H](/C=N/O)Nc2cncc(C(N)=O)c2)COCC[C@@H]1N**

conformer,shape,ΔE (kJ/mol)
1,C1-C2-C3-C4 -65°; C2-C3-C4-C5 92°; C3-C4-C5-N6 -117°; C5-N6-O7-H31 174°; C3-C4-N8-C9 150°; C2 on C3 equatorial; C4 on C3 axial; N23 on C22 axial; hydrogen bond N8-H···O19 1.88 Å,0.0
2,C1-C2-C3-C4 -66°; C2-C3-C4-C5 91°; C3-C4-C5-N6 -117°; C5-N6-O7-H31 177°; C3-C4-N8-C9 147°; C2 on C3 equatorial; C4 on C3 axial; N23 on C22 axial; hydrogen bond N8-H···O19 1.88 Å,3.5
3,C1-C2-C3-C4 61°; C2-C3-C4-C5 -81°; C3-C4-C5-N6 -115°; C5-N6-O7-H31 179°; C3-C4-N8-C9 -90°; C2 on C3 axial; C4 on C3 equatorial; N23 on C22 equatorial; hydrogen bond N8-H···N23 2.06 Å,4.4
4,C1-C2-C3-C4 -176°; C2-C3-C4-C5 -50°; C3-C4-C5-N6 122°; C5-N6-O7-H31 -179°; C3-C4-N8-C9 123°,6.6
5,C1-C2-C3-C4 180°; C2-C3-C4-C5 66°; C3-C4-C5-N6 -112°; C5-N6-O7-H31 176°; C3-C4-N8-C9 152°; hydrogen bond N8-H···O19 1.99 Å,10.6